# Computed dissociation curves (isolated molecules, molecules kept rigid in the shapes that they have in contact, zero with the same shapes far apart, ±0.1 kcal/mol)

## C=CCC(N)=S and ammonia, N, H···N

distance (Å),interaction energy (kcal/mol)
1.55,-4.2
1.75,-8.6
1.95,-9.6
2.15,-9.0
2.35,-7.9
2.65,-6.1
2.95,-4.5
3.45,-2.6
3.95,-1.5
4.95,-0.6
5.95,-0.3
7.95,-0.1

## O[C@@H](F)Cl and hydrogen bromide, Br, Cl···Br

distance (Å),interaction energy (kcal/mol)
3.33,-1.7
3.53,-2.7
3.73,-3.0
3.93,-2.8
4.13,-2.5
4.43,-1.9
4.73,-1.4
5.23,-0.8
5.73,-0.5
6.73,-0.2
7.73,-0.1
9.73,0.0

## N#CCC#[N+][O-] and dimethylamine, CNC, C···N

distance (Å),interaction energy (kcal/mol)
2.68,-4.7
2.88,-6.9
3.08,-7.4
3.28,-7.1
3.48,-6.4
3.78,-5.2
4.08,-4.1
4.58,-2.7
5.08,-1.8
6.08,-0.8
7.08,-0.4
9.08,-0.1

## NC(=O)C=O and hydrogen sulfide, S, H···S

distance (Å),interaction energy (kcal/mol)
2.22,-2.9
2.42,-4.9
2.62,-5.3
2.82,-5.1
3.02,-4.5
3.32,-3.5
3.62,-2.7
4.12,-1.7
4.62,-1.0
5.62,-0.4
6.62,-0.2
8.62,-0.1

## pyridinium, c1cc[nH+]cc1 and cyclopentane, C1CCCC1, H···C

distance (Å),interaction energy (kcal/mol)
1.82,-4.4
2.02,-7.5
2.22,-8.2
2.42,-7.8
2.62,-6.9
2.92,-5.5
3.22,-4.3
3.72,-2.8
4.22,-1.9
5.22,-1.0
6.22,-0.5
8.22,-0.2

## OC[C@@H](O)CCl and trimethylamine, CN(C)C, H···N

distance (Å),interaction energy (kcal/mol)
1.44,-3.6
1.64,-10.3
1.84,-11.8
2.04,-11.0
2.24,-9.5
2.54,-7.0
2.84,-5.1
3.34,-2.9
3.84,-1.7
4.84,-0.7
5.84,-0.3
7.84,-0.1